Calculated enthalpies of isomers (gas phase, 298.15 K)

C15H18O2 (±0.3 kcal/mol)

isomer: ΔH relative to the lowest isomer listed (kcal/mol)
- Cc1ccc(/C(O)=C/C(=O)CC2CCC2)cc1: 0.0
- Cc1ccc(/C(O)=C\C(=O)CC2CCC2)cc1: 13.4

C13H18NOP (±0.3 kcal/mol)

- CP(C)[C@@H]1CC[C@H](c2ccc(N)cc2)C1=O: 0.0
- CP(C)[C@@H]1CC[C@@H](c2ccc(N)cc2)C1=O: 0.9

C19H25N3O (±1 kcal/mol)

- c1ccc2oc(NC[C@@H]3C[C@@H]4CCC[C@H]5CCCN[C@@]534)nc2c1: 0.0
- CC(C)(OCc1ccccc1)C(C)(C)N1CNc2ncccc21: 9.7
- CCC[C@@H](C/C=N/[C@@H]1CCC[C@H]2C[C@H]21)c1cccc2onnc12: 52.2